Electron affinities of radicals (calculated, gas phase, 298.15 K, machine-learned potential, ±0.5 kcal/mol)

radical: anion | electron affinity (kcal/mol)
[O]C(=O)C1CNCN1: O=C([O-])C1CNCN1 | 87.5
O=C(O)[C]1CNCN1: O=C(O)[C-]1CNCN1 | 26.2
O=C(O)C1C[N]CN1: O=C(O)C1C[N-]CN1 | 36.4
O=C[CH]SCC(F)(F)F: O=C[CH-]SCC(F)(F)F | 53.7
N#C[CH]OC(=O)NCF: N#C[CH-]OC(=O)NCF | 41.3
N#CCOC(=O)[N]CF: N#CCOC(=O)[N-]CF | 83.6
[NH]Cc1cscc1Cl: [NH-]Cc1cscc1Cl | 25.3
O=[N+]([O-])C1=NN=C[N]1: O=[N+]([O-])c1nnc[n-]1 | 104.6